Bond dissociation enthalpies (calculated, isolated molecules, 298.15 K, machine-learned potential, ±0.4 kcal/mol)

C=C(C)CCP(C)C:

bond: radicals formed; bond dissociation enthalpy (kcal/mol)
- C-C: [CH2]C(=C)C + [CH2]P(C)C; 70.8
- C-P: [CH2]CC(=C)C + C[P]C; 72.7
- C-P: C=C(C)CC[P]C + methyl radical, [CH3]; 74.2
- C-H: C=C(C)[CH]CP(C)C + hydrogen atom, [H]; 85.1
- C-H: [CH2]C(=C)CCP(C)C + hydrogen atom, [H]; 88.6
- C-H: C=C(C)C[CH]P(C)C + hydrogen atom, [H]; 95.4
- C-C: C=[C]C + [CH2]CP(C)C; 96.7
- C-H: [CH2]P(C)CCC(=C)C + hydrogen atom, [H]; 97.4
- C-C: C=[C]CCP(C)C + methyl radical, [CH3]; 99.1
- C-H: [CH]=C(C)CCP(C)C + hydrogen atom, [H]; 111.8

C=CCCC#N:

- C-C: allyl radical, [CH2]C=C + [CH2]C#N; 68.5
- C-H: C=C[CH]CC#N + hydrogen atom, [H]; 86.6
- C-H: C=CC[CH]C#N + hydrogen atom, [H]; 93.3
- C-C: vinyl radical, [CH]=C + [CH2]CC#N; 101.4
- C-H: C=[C]CCC#N + hydrogen atom, [H]; 108.5
- C-H: [CH]=CCCC#N + hydrogen atom, [H]; 110.8
- C-C: [CH2]CC=C + [C]#N; 121.1

C=CCCC=C:

- C-C: allyl radical, [CH2]C=C + allyl radical, [CH2]C=C; 60.1
- C-H: C=C[CH]CC=C + hydrogen atom, [H]; 85.5
- C-C: vinyl radical, [CH]=C + [CH2]CC=C; 100.4
- C-H: C=[C]CCC=C + hydrogen atom, [H]; 107.6
- C-H: [CH]=CCCC=C + hydrogen atom, [H]; 111.0

C=CCCC=O:

- C-C: allyl radical, [CH2]C=C + [CH2]C=O; 68.2
- C-C: [CH2]CC=C + formyl radical, [CH]=O; 83.9
- C-H: C=C[CH]CC=O + hydrogen atom, [H]; 85.4
- C-H: C=CCC[C]=O + hydrogen atom, [H]; 89.2
- C-H: C=CC[CH]C=O + hydrogen atom, [H]; 91.0
- C-C: vinyl radical, [CH]=C + [CH2]CC=O; 100.1
- C-H: C=[C]CCC=O + hydrogen atom, [H]; 107.9
- C-H: [CH]=CCCC=O + hydrogen atom, [H]; 111.0

C=CCCCC:

- C-C: allyl radical, [CH2]C=C + [CH2]CC; 74.5
- C-H: C=C[CH]CCC + hydrogen atom, [H]; 85.3
- C-C: [CH2]CC=C + ethyl radical, [CH2]C; 88.7
- C-C: [CH2]CCC=C + methyl radical, [CH3]; 89.5
- C-H: C=CCC[CH]C + hydrogen atom, [H]; 98.6
- C-H: C=CC[CH]CC + hydrogen atom, [H]; 99.3
- C-C: vinyl radical, [CH]=C + [CH2]CCC; 100.1
- C-H: [CH2]CCCC=C + hydrogen atom, [H]; 101.4
- C-H: C=[C]CCCC + hydrogen atom, [H]; 107.6
- C-H: [CH]=CCCCC + hydrogen atom, [H]; 111.1

C=CCCCC(=O)OC:

- C-C: allyl radical, [CH2]C=C + [CH2]CC(=O)OC; 75.2
- C-H: C=C[CH]CCC(=O)OC + hydrogen atom, [H]; 86.0
- C-C: [CH2]CC=C + [CH2]C(=O)OC; 86.6
- C-O: C=CCCCC([O])=O + methyl radical, [CH3]; 87.4
- C-C: [CH2]CCC=C + CO[C]=O; 94.4
- C-H: C=CCC[CH]C(=O)OC + hydrogen atom, [H]; 94.5
- C-H: [CH2]OC(=O)CCCC=C + hydrogen atom, [H]; 99.6
- C-H: C=CC[CH]CC(=O)OC + hydrogen atom, [H]; 99.9
- C-O: C=CCCC[C]=O + methoxy radical, C[O]; 100.3
- C-C: vinyl radical, [CH]=C + [CH2]CCC(=O)OC; 101.0
- C-H: C=[C]CCCC(=O)OC + hydrogen atom, [H]; 107.5
- C-H: [CH]=CCCCC(=O)OC + hydrogen atom, [H]; 111.2

C=CCCCC(C)C:

- C-C: allyl radical, [CH2]C=C + [CH2]CC(C)C; 74.3
- C-H: C=C[CH]CCC(C)C + hydrogen atom, [H]; 84.9
- C-C: [CH2]CCC=C + isopropyl radical, C[CH]C; 87.2
- C-C: C=CCCC[CH]C + methyl radical, [CH3]; 87.9
- C-C: [CH2]CC=C + [CH2]C(C)C; 88.9
- C-H: C=CCCC[C](C)C + hydrogen atom, [H]; 96.8
- C-H: C=CC[CH]CC(C)C + hydrogen atom, [H]; 98.6
- C-H: C=CCC[CH]C(C)C + hydrogen atom, [H]; 99.1
- C-C: vinyl radical, [CH]=C + [CH2]CCC(C)C; 100.2
- C-H: [CH2]C(C)CCCC=C + hydrogen atom, [H]; 101.7
- C-H: C=[C]CCCC(C)C + hydrogen atom, [H]; 107.5
- C-H: [CH]=CCCCC(C)C + hydrogen atom, [H]; 111.1

C=CCCCC(F)(F)F:

- C-C: allyl radical, [CH2]C=C + [CH2]CC(F)(F)F; 75.8
- C-H: C=C[CH]CCC(F)(F)F + hydrogen atom, [H]; 86.7
- C-C: [CH2]CC=C + [CH2]C(F)(F)F; 93.5
- C-H: C=CC[CH]CC(F)(F)F + hydrogen atom, [H]; 99.9
- C-C: vinyl radical, [CH]=C + [CH2]CCC(F)(F)F; 100.7
- C-H: C=CCC[CH]C(F)(F)F + hydrogen atom, [H]; 102.0
- C-C: [CH2]CCC=C + F[C](F)F; 102.1
- C-H: C=[C]CCCC(F)(F)F + hydrogen atom, [H]; 108.0
- C-H: [CH]=CCCCC(F)(F)F + hydrogen atom, [H]; 111.2
- C-F: C=CCCC[C](F)F + fluorine atom, [F]; 127.9